# Torsional profiles, calculated (isolated molecules, the rest relaxed at each angle, atoms numbered as in the SMILES, hydrogens last, ±0.4 kJ/mol)

## C=C(C)C=S

C1-C2-C4-S5 angle (degrees): relative energy (kJ/mol)
-150: 8
-120: 26
-90: 34
-60: 25
-30: 17
0: 15
30: 17
60: 25
90: 34
120: 26
150: 8
180: 0

## C=C=Cc1ccc(N)cc1

C2-C3-C4-C5 angle (degrees): relative energy (kJ/mol)
-150: 4
-120: 13
-90: 19
-60: 13
-30: 4
0: 0
30: 4
60: 13
90: 19
120: 13
150: 4
180: 0